Conformers, computed (isolated molecules, atoms numbered as in the SMILES, hydrogens last, ±0.1 kcal/mol)

C#C[C@@]12CCN[C@H]1OCN[C@@H]2NO:

conformer  shape                                                                                                                                                    relative energy (kcal/mol)
1          N10-C11-N12-O13 55°; C11-N12-O13-H26 -40°; C2 on C3 axial; C4 on C3 equatorial; N6 on C7 equatorial; N12 on C11 axial; hydrogen bond O13-H···N10 2.15 Å  0.00
2          N10-C11-N12-O13 72°; C11-N12-O13-H26 -81°; C2 on C3 axial; C4 on C3 equatorial; N6 on C7 equatorial; N12 on C11 axial                                    0.67
3          N10-C11-N12-O13 -58°; C11-N12-O13-H26 -133°; C2 on C3 axial; C4 on C3 equatorial; N6 on C7 equatorial; N12 on C11 axial                                  2.65
4          N10-C11-N12-O13 167°; C11-N12-O13-H26 -120°; C2 on C3 axial; C4 on C3 equatorial; N6 on C7 equatorial; N12 on C11 axial                                  3.78
5          N10-C11-N12-O13 77°; C11-N12-O13-H26 -112°                                                                                                               5.67

C#C[C@@]12CCN[C@H]1OCN[C@H]2NO:

conformer  shape                                                                                                                          relative energy (kcal/mol)
1          N10-C11-N12-O13 -170°; C11-N12-O13-H26 -124°; C2 on C3 axial; C4 on C3 equatorial; N6 on C7 equatorial; N12 on C11 equatorial  0.00
2          N10-C11-N12-O13 -58°; C11-N12-O13-H26 -125°; C2 on C3 axial; C4 on C3 equatorial; N6 on C7 equatorial; N12 on C11 equatorial   0.97
3          N10-C11-N12-O13 -170°; C11-N12-O13-H26 -124°; C2 on C3 axial; C4 on C3 equatorial; N6 on C7 equatorial; N12 on C11 equatorial  1.23
4          N10-C11-N12-O13 -58°; C11-N12-O13-H26 -126°; C2 on C3 axial; C4 on C3 equatorial; N6 on C7 equatorial; N12 on C11 equatorial   2.03
5          N10-C11-N12-O13 180°; C11-N12-O13-H26 126°; C2 on C3 axial; C4 on C3 equatorial; N6 on C7 equatorial; N12 on C11 equatorial    2.39

C#C[C@@]12CNC[C@@]1(Cl)OCCC[C@H]2C(C)(C)C:

conformer  shape                  relative energy (kcal/mol)
1          C12-C13-C14-C15 49°    0.00
2          C12-C13-C14-C15 -46°   1.26
3          C12-C13-C14-C15 -47°   1.76
4          C12-C13-C14-C15 -161°  2.81

C#C[C@@]12CNCC[C@@H]1[C@@H](N)CC[C@H]2S(=O)(=O)Nc1ccccc1:

conformer  shape                                                                                                                                                                                                                                        relative energy (kcal/mol)
1          C8-C9-N10-H34 179°; C12-C13-S14-O15 51°; C13-S14-N17-C18 -51°; S14-N17-C18-C19 128°; C2 on C3 equatorial; C13 on C3 axial; C9 on C8 equatorial; C2 on C3 axial; C4 on C3 equatorial; C7 on C8 axial; N10 on C9 axial; S14 on C13 equatorial  0.00
2          C8-C9-N10-H34 179°; C12-C13-S14-O15 69°; C13-S14-N17-C18 98°; S14-N17-C18-C19 -15°; C2 on C3 equatorial; C13 on C3 axial; C9 on C8 equatorial; C2 on C3 axial; C4 on C3 equatorial; C7 on C8 axial; N10 on C9 axial; S14 on C13 equatorial   2.19
3          C8-C9-N10-H34 -41°; C12-C13-S14-O15 70°; C13-S14-N17-C18 97°; S14-N17-C18-C19 166°; C2 on C3 equatorial; C13 on C3 axial; C9 on C8 equatorial; C2 on C3 axial; C4 on C3 equatorial; C7 on C8 axial; N10 on C9 axial; S14 on C13 equatorial   3.79
4          C8-C9-N10-H34 -50°; C12-C13-S14-O15 168°; C13-S14-N17-C18 -74°; S14-N17-C18-C19 -53°                                                                                                                                                         4.09
5          C8-C9-N10-H34 60°; C12-C13-S14-O15 -40°; C13-S14-N17-C18 57°; S14-N17-C18-C19 57°                                                                                                                                                            4.83

C#C[C@@]12CNCC[C@@H]3SC[C@@]31CCCCCS2:

conformer  shape                    relative energy (kcal/mol)
1          differs in other angles  0.00
2          differs in other angles  1.40
3          differs in other angles  2.29

C#C[C@@]12CNCC[C@@H]3SC[C@]31CCCCCS2:

conformer  shape                    relative energy (kcal/mol)
1          differs in other angles  0.00
2          differs in other angles  2.74
3          differs in other angles  4.04
4          differs in other angles  4.67
5          differs in other angles  5.11